# Bond lengths and angles, calculated (isolated molecules, atoms numbered as in the SMILES, hydrogens last)

## N[C@@H](O)[C@H]1CCCC[C@@H]1OC1CCCCCC1

bond     length (Å)
N1-C2    1.439
C2-O3    1.420
C2-C4    1.534
C4-C5    1.532
C5-C6    1.522
C6-C7    1.521
C7-C8    1.523
C8-C9    1.524
C9-O10   1.428
O10-C11  1.435
C11-C12  1.524
C12-C13  1.530
C13-C14  1.528
C14-C15  1.525
C15-C16  1.528
C16-C17  1.529
C9-C4    1.530
C17-C11  1.526

angle       value (degrees)
N1-C2-O3    109.2
N1-C2-C4    111.0
O3-C2-C4    111.9
C2-C4-C5    110.9
C2-C4-C9    112.2
C5-C4-C9    108.9
C4-C5-C6    112.5
C5-C6-C7    110.8
C6-C7-C8    110.3
C7-C8-C9    111.7
C8-C9-O10   110.9
C8-C9-C4    111.8
O10-C9-C4   108.9
C9-O10-C11  115.6

## O=C(CB(O)O)NCCl

bond    length (Å)
O1=C2   1.223
C2-C3   1.502
C3-B4   1.590
B4-O5   1.361
B4-O6   1.351
C2-N7   1.367
N7-C8   1.418
C8-Cl9  1.803

angle      value (degrees)
O1-C2-C3   122.7
O1-C2-N7   121.1
C3-C2-N7   116.2
C2-C3-B4   113.1
C3-B4-O5   117.3
C3-B4-O6   122.1
O5-B4-O6   120.6
C2-N7-C8   121.1
N7-C8-Cl9  112.5